Reaction energies (computed, gas phase, 298.15 K, from a machine-learned potential, ±0.6 kcal/mol):

| reaction | ΔH (kcal/mol) | ΔG (kcal/mol) |
| --- | --- | --- |
| CSC1CNCNC1F + chlorine, ClCl = CSC1CNC(Cl)NC1F + hydrogen chloride, Cl | -30.8 | -31.1 |
| CSC1CNCNC1F + chlorine, ClCl = FC1NCNCC1SCCl + hydrogen chloride, Cl | -25.5 | -24.8 |
| CSC1CNCNC1F + hydrogen peroxide, OO = CS(=O)C1CNCNC1F + water, O | -51.6 | -50.1 |
| Sc1ccnc(Cl)c1 + nitric acid, O[N+](=O)[O-] = O=[N+]([O-])c1cnc(Cl)cc1S + water, O | -24.8 | -23.0 |
| Sc1ccnc(Cl)c1 + chlorine, ClCl = Sc1cc(Cl)nc(Cl)c1 + hydrogen chloride, Cl | -29.6 | -29.1 |
| Sc1ccnc(Cl)c1 + chlorine, ClCl = Sc1ccnc(Cl)c1Cl + hydrogen chloride, Cl | -26.7 | -25.9 |
| Sc1ccnc(Cl)c1 + nitric acid, O[N+](=O)[O-] = O=[N+]([O-])c1c(S)ccnc1Cl + water, O | -20.8 | -19.3 |
| CCOc1cn[nH]c1 + chlorine, ClCl = CCOc1cn[nH]c1Cl + hydrogen chloride, Cl | -25.4 | -25.2 |
| CCOc1cn[nH]c1 + nitric acid, O[N+](=O)[O-] = CCOc1cn[nH]c1[N+](=O)[O-] + water, O | -26.0 | -24.6 |
| CCOc1cn[nH]c1 + chlorine, ClCl = CCOc1c[nH]nc1Cl + hydrogen chloride, Cl | -27.0 | -26.6 |
| CCOc1cn[nH]c1 + chlorine, ClCl = ClCCOc1cn[nH]c1 + hydrogen chloride, Cl | -26.9 | -26.5 |
| OCC1C2C=CC=CC21 + hydrogen chloride, Cl = OCC1C2C=CC(Cl)CC21 | -7.9 | 2.9 |
| OCC1C2C=CC=CC21 + water, O = OCC1C2C=CCC(O)C21 | -4.7 | 6.8 |
| OCC1C2C=CC=CC21 + methane, C = CC1C2C=CC=CC12 + methanol, CO | 5.9 | 4.0 |
| OCC1C2C=CC=CC21 + hydrogen, [H][H] = OCC1CC=CC=CC1 | -26.0 | -17.8 |
| C=CC(CO)N=C=O + hydrogen chloride, Cl = O=C=NC(CO)CCCl | -16.1 | -4.9 |
| C=CC(CO)N=C=O + hydrogen, [H][H] = CCC(CO)N=C=O | -31.7 | -22.8 |
| C=CC(CO)N=C=O + 1,3-butadiene, C=CC=C = O=C=NC(CO)C1CC=CCC1 | -40.0 | -24.7 |
| C=CC(CO)N=C=O + chlorine, ClCl = C=CC(Cl)(CO)N=C=O + hydrogen chloride, Cl | -30.2 | -28.8 |
| CSCOB(O)O + chlorine, ClCl = OB(O)OCSCCl + hydrogen chloride, Cl | -26.8 | -25.7 |
| CSCOB(O)O + hydrogen peroxide, OO = CS(=O)COB(O)O + water, O | -53.1 | -50.5 |
| CSCOB(O)O + chlorine, ClCl = CSC(Cl)OB(O)O + hydrogen chloride, Cl | -28.1 | -27.5 |
| CB(C)CCCl + methane, C = CCB(C)C + chloromethane, CCl | 5.7 | 4.1 |
| CB(C)CCCl + chlorine, ClCl = CB(C)C(Cl)CCl + hydrogen chloride, Cl | -29.7 | -28.9 |
| CB(C)CCCl + chlorine, ClCl = CB(C)CC(Cl)Cl + hydrogen chloride, Cl | -28.1 | -27.3 |
| O=C(O)CC=S + chlorine, ClCl = O=C(O)C(Cl)C=S + hydrogen chloride, Cl | -23.3 | -22.6 |
| O=C(O)CC=S + methane, C = C=S + propionic acid, CCC(=O)O | 5.5 | 4.4 |
| O=C(O)CC=S + methylamine, CN = CNC(=O)CC=S + water, O | -7.6 | -6.9 |
| O=C(O)CC=S + methanol, CO = COC(=O)CC=S + water, O | -5.2 | -3.9 |